Conformers, computed (gas phase, atoms numbered as in the SMILES, hydrogens last, ±0.4 kJ/mol)

CC(C)/C(=N/c1ccc2cnncc2c1)N1CCC[C@@H]1S:

{"conformer": "1", "shape": "C1-C2-C4-N5 31°; C4-N5-C6-C7 -126°; C2-C4-N16-C17 6°; C19-C20-S21-H41 -177°", "delta_e_kj_per_mol": 0.00}
{"conformer": "2", "shape": "C1-C2-C4-N5 -24°; C4-N5-C6-C7 57°; C2-C4-N16-C17 8°; C19-C20-S21-H41 -177°", "delta_e_kj_per_mol": 4.62}
{"conformer": "3", "shape": "C1-C2-C4-N5 29°; C4-N5-C6-C7 82°; C2-C4-N16-C17 -169°; C19-C20-S21-H41 -171°", "delta_e_kj_per_mol": 4.88}
{"conformer": "4", "shape": "C1-C2-C4-N5 34°; C4-N5-C6-C7 113°; C2-C4-N16-C17 178°; C19-C20-S21-H41 69°", "delta_e_kj_per_mol": 4.98}

CC(C)/C(=N\c1ccc2cnncc2c1)N1CCC[C@@H]1S:

{"conformer": "1", "shape": "C1-C2-C4-N5 -99°; C4-N5-C6-C7 -91°; C2-C4-N16-C17 -2°; C19-C20-S21-H41 180°", "delta_e_kj_per_mol": 0.00}
{"conformer": "2", "shape": "C1-C2-C4-N5 -38°; C4-N5-C6-C7 108°; C2-C4-N16-C17 7°; C19-C20-S21-H41 174°", "delta_e_kj_per_mol": 1.71}
{"conformer": "3", "shape": "C1-C2-C4-N5 34°; C4-N5-C6-C7 -109°; C2-C4-N16-C17 -178°; C19-C20-S21-H41 -60°", "delta_e_kj_per_mol": 4.90}
{"conformer": "4", "shape": "C1-C2-C4-N5 118°; C4-N5-C6-C7 106°; C2-C4-N16-C17 27°; C19-C20-S21-H41 78°", "delta_e_kj_per_mol": 10.82}
{"conformer": "5", "shape": "C1-C2-C4-N5 -142°; C4-N5-C6-C7 -105°; C2-C4-N16-C17 175°; C19-C20-S21-H41 67°", "delta_e_kj_per_mol": 15.00}

CS(=O)(=O)[C@@H]1CCCS[C@@H]2S[C@@H]21:

{"conformer": "1", "shape": "C1-S2-C5-C6 65°", "delta_e_kj_per_mol": 0.00}
{"conformer": "2", "shape": "C1-S2-C5-C6 -69°", "delta_e_kj_per_mol": 8.72}
{"conformer": "3", "shape": "C1-S2-C5-C6 60°", "delta_e_kj_per_mol": 10.67}
{"conformer": "4", "shape": "C1-S2-C5-C6 176°", "delta_e_kj_per_mol": 21.23}
{"conformer": "5", "shape": "C1-S2-C5-C6 -69°", "delta_e_kj_per_mol": 21.38}